**Bond lengths and angles (computed, isolated molecules, atoms numbered as in the SMILES, hydrogens last)**

**N[C@@H](Cl)c1cccc(Cl)c1**

| bond | length (Å) |
| --- | --- |
| N1-C2 | 1.415 |
| C2-Cl3 | 1.849 |
| C2-C4 | 1.511 |
| C4:C5 | 1.393 |
| C5:C6 | 1.391 |
| C6:C7 | 1.387 |
| C7:C8 | 1.389 |
| C8-Cl9 | 1.731 |
| C8:C10 | 1.385 |
| C10:C4 | 1.395 |

| angle | value (degrees) |
| --- | --- |
| N1-C2-Cl3 | 112.2 |
| N1-C2-C4 | 112.6 |
| Cl3-C2-C4 | 109.4 |
| C2-C4-C5 | 119.9 |
| C2-C4-C10 | 120.6 |
| C5-C4-C10 | 119.4 |
| C4-C5-C6 | 120.2 |
| C5-C6-C7 | 120.7 |
| C6-C7-C8 | 118.5 |
| C7-C8-Cl9 | 119.2 |
| C7-C8-C10 | 121.6 |
| Cl9-C8-C10 | 119.1 |
| C8-C10-C4 | 119.5 |

**N[C@@H](Cl)c1ccccc1S(=O)(=O)[C@H]1Cc2csnc2C1**

| bond | length (Å) |
| --- | --- |
| N1-C2 | 1.405 |
| C2-Cl3 | 1.878 |
| C2-C4 | 1.505 |
| C4:C5 | 1.395 |
| C5:C6 | 1.387 |
| C6:C7 | 1.390 |
| C7:C8 | 1.386 |
| C8:C9 | 1.395 |
| C9-S10 | 1.779 |
| S10=O11 | 1.436 |
| S10=O12 | 1.435 |
| S10-C13 | 1.778 |
| C13-C14 | 1.549 |
| C14-C15 | 1.500 |
| C15:C16 | 1.365 |
| C16:S17 | 1.710 |
| S17:N18 | 1.652 |
| N18:C19 | 1.312 |
| C19-C20 | 1.500 |
| C9:C4 | 1.401 |
| C20-C13 | 1.549 |
| C19:C15 | 1.415 |

| angle | value (degrees) |
| --- | --- |
| N1-C2-Cl3 | 113.3 |
| N1-C2-C4 | 112.9 |
| Cl3-C2-C4 | 105.8 |
| C2-C4-C5 | 118.8 |
| C2-C4-C9 | 123.4 |
| C5-C4-C9 | 117.9 |
| C4-C5-C6 | 121.4 |
| C5-C6-C7 | 120.1 |
| C6-C7-C8 | 119.5 |
| C7-C8-C9 | 120.2 |
| C8-C9-S10 | 115.7 |
| C8-C9-C4 | 120.9 |
| S10-C9-C4 | 123.4 |
| C9-S10-O11 | 109.7 |

**N[C@@](F)([C@@H]1CC[C@@H]2NCN[C@H]2N1)[C@@H](O)/C=N/O**

| bond | length (Å) |
| --- | --- |
| N1-C2 | 1.396 |
| C2-F3 | 1.454 |
| C2-C4 | 1.524 |
| C4-C5 | 1.531 |
| C5-C6 | 1.546 |
| C6-C7 | 1.516 |
| C7-N8 | 1.459 |
| N8-C9 | 1.485 |
| C9-N10 | 1.481 |
| N10-C11 | 1.456 |
| C11-N12 | 1.451 |
| C2-C13 | 1.530 |
| C13-O14 | 1.417 |
| C13-C15 | 1.497 |
| C15=N16 | 1.272 |
| N16-O17 | 1.399 |
| N12-C4 | 1.474 |
| C11-C7 | 1.520 |

| angle | value (degrees) |
| --- | --- |
| N1-C2-F3 | 111.3 |
| N1-C2-C4 | 111.7 |
| N1-C2-C13 | 110.6 |
| F3-C2-C4 | 104.0 |
| F3-C2-C13 | 103.1 |
| C4-C2-C13 | 115.6 |
| C2-C4-C5 | 112.5 |
| C2-C4-N12 | 107.2 |
| C5-C4-N12 | 110.3 |
| C4-C5-C6 | 112.2 |
| C5-C6-C7 | 108.7 |
| C6-C7-N8 | 117.9 |
| C6-C7-C11 | 110.4 |
| N8-C7-C11 | 103.0 |

**N[C@@](F)([C@@H]1CC[C@H]2NCN[C@@H]2N1)[C@@H](O)/C=N\O**

| bond | length (Å) |
| --- | --- |
| N1-C2 | 1.403 |
| C2-F3 | 1.434 |
| C2-C4 | 1.528 |
| C4-C5 | 1.532 |
| C5-C6 | 1.534 |
| C6-C7 | 1.507 |
| C7-N8 | 1.459 |
| N8-C9 | 1.486 |
| C9-N10 | 1.483 |
| N10-C11 | 1.454 |
| C11-N12 | 1.441 |
| C2-C13 | 1.528 |
| C13-O14 | 1.422 |
| C13-C15 | 1.503 |
| C15=N16 | 1.275 |
| N16-O17 | 1.407 |
| N12-C4 | 1.473 |
| C11-C7 | 1.517 |

| angle | value (degrees) |
| --- | --- |
| N1-C2-F3 | 111.2 |
| N1-C2-C4 | 111.5 |
| N1-C2-C13 | 110.3 |
| F3-C2-C4 | 104.7 |
| F3-C2-C13 | 104.9 |
| C4-C2-C13 | 113.9 |
| C2-C4-C5 | 112.8 |
| C2-C4-N12 | 106.9 |
| C5-C4-N12 | 111.1 |
| C4-C5-C6 | 112.5 |
| C5-C6-C7 | 106.5 |
| C6-C7-N8 | 119.4 |
| C6-C7-C11 | 110.0 |
| N8-C7-C11 | 102.6 |

**N[C@@](F)([C@H](O)/C=N/O)[C@@H]1CC[C@@H]2NCN[C@H]2N1**

| bond | length (Å) |
| --- | --- |
| N1-C2 | 1.406 |
| C2-F3 | 1.424 |
| C2-C4 | 1.543 |
| C4-O5 | 1.401 |
| C4-C6 | 1.503 |
| C6=N7 | 1.271 |
| N7-O8 | 1.399 |
| C2-C9 | 1.535 |
| C9-C10 | 1.533 |
| C10-C11 | 1.543 |
| C11-C12 | 1.515 |
| C12-N13 | 1.458 |
| N13-C14 | 1.465 |
| C14-N15 | 1.491 |
| N15-C16 | 1.454 |
| C16-N17 | 1.458 |
| N17-C9 | 1.482 |
| C16-C12 | 1.521 |

| angle | value (degrees) |
| --- | --- |
| N1-C2-F3 | 111.2 |
| N1-C2-C4 | 110.5 |
| N1-C2-C9 | 110.3 |
| F3-C2-C4 | 104.2 |
| F3-C2-C9 | 108.4 |
| C4-C2-C9 | 112.1 |
| C2-C4-O5 | 111.3 |
| C2-C4-C6 | 109.4 |
| O5-C4-C6 | 113.1 |
| C4-C6-N7 | 118.4 |
| C6-N7-O8 | 111.1 |
| C2-C9-C10 | 111.8 |
| C2-C9-N17 | 109.5 |
| C10-C9-N17 | 111.0 |

**N[C@@](F)(CO)c1cncc(O)n1**

| bond | length (Å) |
| --- | --- |
| N1-C2 | 1.410 |
| C2-F3 | 1.420 |
| C2-C4 | 1.523 |
| C4-O5 | 1.412 |
| C2-C6 | 1.510 |
| C6:C7 | 1.383 |
| C7:N8 | 1.345 |
| N8:C9 | 1.319 |
| C9:C10 | 1.404 |
| C10-O11 | 1.344 |
| C10:N12 | 1.313 |
| N12:C6 | 1.344 |

| angle | value (degrees) |
| --- | --- |
| N1-C2-F3 | 111.0 |
| N1-C2-C4 | 110.4 |
| N1-C2-C6 | 112.3 |
| F3-C2-C4 | 104.9 |
| F3-C2-C6 | 106.6 |
| C4-C2-C6 | 111.3 |
| C2-C4-O5 | 110.7 |
| C2-C6-C7 | 122.7 |
| C2-C6-N12 | 115.9 |
| C7-C6-N12 | 121.4 |
| C6-C7-N8 | 121.6 |
| C7-N8-C9 | 117.1 |
| N8-C9-C10 | 120.8 |
| C9-C10-O11 | 118.5 |